**Geometry, computed (gas phase, Å, at the energy minimum)**

26
C12H12SSi
C 0.5796 -2.6549 -0.6344
H 1.9323 -1.7839 -2.0500
Si -3.6201 0.3631 3.3883
C -0.0531 -0.0499 0.0766
C 1.2104 -1.5955 -1.2679
C -0.7092 -1.1090 0.7087
C -1.7328 -0.9001 1.7422
C -2.3241 0.2610 2.0711
C 2.2120 3.0443 -2.5182
H 3.4775 -0.0212 -2.1702
H 2.2133 4.0754 -2.8277
S 0.8598 2.3953 -1.6957
H -2.0307 -1.8038 2.2670
H -0.8681 -3.2442 0.8388
H 0.8214 -3.6699 -0.9161
C 2.8333 0.8447 -2.1535
H -2.0400 1.1594 1.5304
H -4.9035 0.8364 2.8308
C 1.5923 0.8398 -1.5678
H -0.2699 0.9676 0.3753
H 4.1260 2.3109 -3.1907
C 3.1889 2.1068 -2.6968
C 0.9041 -0.2758 -0.9107
C -0.3730 -2.4157 0.3496
H -3.2213 1.3026 4.4561
H -3.8053 -0.9836 3.9647

Structure: [SiH3]/C=C/c1cccc(-c2cccs2)c1

26
C12H12SSi
H 0.5550 -2.8555 2.6462
H -3.2217 0.4181 -0.4610
C 0.2820 2.0825 -3.2864
C -0.2828 -1.3071 1.3894
H 3.2556 0.0495 0.2242
C 0.8196 -1.9397 2.1255
H 1.7567 1.2096 1.6823
C -2.6413 -0.8190 1.1926
H 1.1023 2.6218 -3.7332
C -0.9531 1.9773 -3.8600
H 0.9312 -0.5723 -0.2193
H 1.2384 1.3971 -1.4133
H -1.2887 2.3847 -4.7983
C -0.8212 0.8072 -1.6794
C -1.5929 -1.4340 1.8622
C -0.0606 -0.5946 0.2119
H 3.9184 0.4901 2.4751
C 2.0794 -1.4793 2.2291
H 2.7589 -2.0964 2.8097
H -1.7822 -2.0056 2.7611
H -3.6496 -0.9095 1.5710
C 0.3575 1.4124 -2.0379
C -1.1052 0.0398 -0.4643
S -2.0227 1.0617 -2.8887
C -2.4019 -0.0767 0.0424
Si 2.7689 0.1381 1.6188

Structure: [SiH3]/C=C\c1cccc(-c2cccs2)c1